**Bond dissociation enthalpies of COC(O)(CC#N)Cc1ccc(F)cc1 (calculated, isolated molecules, 298.15 K, machine-learned potential, ±0.6 kcal/mol)**

| bond | radicals formed | bond dissociation enthalpy (kcal/mol) |
| --- | --- | --- |
| C-F | COC(O)(CC#N)Cc1cc[c]cc1 + fluorine atom ([F]) | 126.6 |
| C-C | [CH2]C(O)(Cc1ccc(F)cc1)OC + [C]#N | 121.6 |
| C-H | COC(O)(CC#N)Cc1c[c]c(F)cc1 + hydrogen atom ([H]) | 115.3 |
| C-H | COC(O)(CC#N)Cc1[c]cc(F)cc1 + hydrogen atom ([H]) | 112.8 |
| O-H | COC([O])(CC#N)Cc1ccc(F)cc1 + hydrogen atom ([H]) | 107.5 |
| C-C | [CH2]C(O)(CC#N)OC + Fc1cc[c]cc1 | 105.9 |
| C-O | CO[C](CC#N)Cc1ccc(F)cc1 + hydroxyl radical ([OH]) | 100.8 |
| C-H | [CH2]OC(O)(CC#N)Cc1ccc(F)cc1 + hydrogen atom ([H]) | 97.5 |
| C-H | COC(O)([CH]C#N)Cc1ccc(F)cc1 + hydrogen atom ([H]) | 94.8 |
| C-H | COC(O)([CH]c1ccc(F)cc1)CC#N + hydrogen atom ([H]) | 91.7 |
| C-O | methoxy radical (C[O]) + N#CC[C](O)Cc1ccc(F)cc1 | 90.2 |
| C-O | methyl radical ([CH3]) + N#CCC([O])(O)Cc1ccc(F)cc1 | 84.8 |
| C-C | CO[C](O)Cc1ccc(F)cc1 + [CH2]C#N | 82.8 |
| C-C | CO[C](O)CC#N + [CH2]c1ccc(F)cc1 | 78.4 |